**Calculated conformers of N#CCNC(=O)NC(N)=O (gas phase, atoms numbered as in the SMILES, hydrogens last, ±0.1 kcal/mol)**

{"conformer": "1", "shape": "C2-C3-N4-C5 89°; C3-N4-C5-O6 7°; N4-C5-N7-C8 4°; C5-N7-C8-N9 179°; N7-C8-N9-H15 -170°; hydrogen bond N4-H···O10 1.87 Å", "delta_e_kcal_per_mol": 0.00}
{"conformer": "2", "shape": "C2-C3-N4-C5 -90°; C3-N4-C5-O6 -8°; N4-C5-N7-C8 -6°; C5-N7-C8-N9 -176°; N7-C8-N9-H15 -170°; hydrogen bond N4-H···O10 1.88 Å", "delta_e_kcal_per_mol": 0.04}
{"conformer": "3", "shape": "C2-C3-N4-C5 87°; C3-N4-C5-O6 11°; N4-C5-N7-C8 -179°; C5-N7-C8-N9 -2°; N7-C8-N9-H15 2°; hydrogen bond N9-H···O6 1.93 Å", "delta_e_kcal_per_mol": 1.00}
{"conformer": "4", "shape": "C2-C3-N4-C5 171°; C3-N4-C5-O6 -8°; N4-C5-N7-C8 180°; C5-N7-C8-N9 4°; N7-C8-N9-H15 -177°; hydrogen bond N9-H···O6 1.93 Å", "delta_e_kcal_per_mol": 1.52}